## Calculated conformers (isolated molecules, atoms numbered as in the SMILES, hydrogens last, ±0.1 kcal/mol)

### CCCc1ccc(F)cc1

conformer  shape                               energy above the lowest (kcal/mol)
1          C1-C2-C3-C4 180°; C2-C3-C4-C5 -89°  0.00
2          C1-C2-C3-C4 64°; C2-C3-C4-C5 75°    0.04

### CC(C)CSCS

conformer  shape                                                                    energy above the lowest (kcal/mol)
1          C1-C2-C4-S5 -172°; C2-C4-S5-C6 73°; C4-S5-C6-S7 61°; S5-C6-S7-H19 56°    0.00
2          C1-C2-C4-S5 -61°; C2-C4-S5-C6 96°; C4-S5-C6-S7 62°; S5-C6-S7-H19 55°     0.76
3          C1-C2-C4-S5 61°; C2-C4-S5-C6 -94°; C4-S5-C6-S7 -61°; S5-C6-S7-H19 -56°   0.87
4          C1-C2-C4-S5 64°; C2-C4-S5-C6 -175°; C4-S5-C6-S7 66°; S5-C6-S7-H19 58°    1.25
5          C1-C2-C4-S5 -60°; C2-C4-S5-C6 -64°; C4-S5-C6-S7 -65°; S5-C6-S7-H19 163°  1.30

### CC[Si@@](C)(C[N+](=O)[O-])c1nnns1

conformer  shape                                                                         energy above the lowest (kcal/mol)
1          C1-C2-Si3-C4 58°; C2-Si3-C5-N6 38°; Si3-C5-N6-O7 68°; C2-Si3-C9-N10 98°       0.00
2          C1-C2-Si3-C4 -179°; C2-Si3-C5-N6 -61°; Si3-C5-N6-O7 88°; C2-Si3-C9-N10 -116°  0.13
3          C1-C2-Si3-C4 165°; C2-Si3-C5-N6 43°; Si3-C5-N6-O7 -101°; C2-Si3-C9-N10 89°    0.16
4          C1-C2-Si3-C4 -57°; C2-Si3-C5-N6 44°; Si3-C5-N6-O7 78°; C2-Si3-C9-N10 160°     0.47
5          C1-C2-Si3-C4 -58°; C2-Si3-C5-N6 -162°; Si3-C5-N6-O7 109°; C2-Si3-C9-N10 -52°  0.90

### COC(=O)COC(=O)c1cccc(C(C)(C)C)c1

conformer  shape                                                                                    energy above the lowest (kcal/mol)
1          C1-O2-C3-O4 0°; O2-C3-C5-O6 173°; C3-C5-O6-C7 -73°; C5-O6-C7-O8 -4°; O6-C7-C9-C10 -2°    0.00
2          C1-O2-C3-O4 0°; O2-C3-C5-O6 -174°; C3-C5-O6-C7 73°; C5-O6-C7-O8 4°; O6-C7-C9-C10 4°      0.01
3          C1-O2-C3-O4 0°; O2-C3-C5-O6 -174°; C3-C5-O6-C7 74°; C5-O6-C7-O8 4°; O6-C7-C9-C10 -175°   0.09
4          C1-O2-C3-O4 -1°; O2-C3-C5-O6 -171°; C3-C5-O6-C7 71°; C5-O6-C7-O8 4°; O6-C7-C9-C10 -177°  0.09
5          C1-O2-C3-O4 3°; O2-C3-C5-O6 16°; C3-C5-O6-C7 69°; C5-O6-C7-O8 1°; O6-C7-C9-C10 3°        0.45

### CS[C@@H]1CC[C@H](Br)C1

conformer  shape              energy above the lowest (kcal/mol)
1          C1-S2-C3-C4 61°    0.00
2          C1-S2-C3-C4 -72°   0.13
3          C1-S2-C3-C4 56°    0.63
4          C1-S2-C3-C4 -178°  0.82
5          C1-S2-C3-C4 180°   1.44